# Calculated electron affinities of radicals (isolated molecules, 298.15 K, ±2 kJ/mol)

radical: anion, electron affinity (kJ/mol)
[NH]C(=N)Cc1ccc(C(F)(F)F)cc1: N=C([NH-])Cc1ccc(C(F)(F)F)cc1, 245.4
[NH]C(=N)Cc1ccc([N+](=O)[O-])cc1: N=C([NH-])Cc1ccc([N+](=O)[O-])cc1, 261.5